Conformers, computed (isolated molecules, atoms numbered as in the SMILES, hydrogens last, machine-learned potential, ±0.1 kcal/mol)

**CC(=O)OC/C=C\C(=O)CCl**

conformer: shape | energy above the lowest (kcal/mol)
- 1: C1-C2-O4-C5 -178°; C2-O4-C5-C6 -75°; O4-C5-C6-C7 -175°; C6-C7-C8-O9 1°; C7-C8-C10-Cl11 -50° | 0.00
- 2: C1-C2-O4-C5 179°; C2-O4-C5-C6 75°; O4-C5-C6-C7 176°; C6-C7-C8-O9 0°; C7-C8-C10-Cl11 -51° | 0.17
- 3: C1-C2-O4-C5 178°; C2-O4-C5-C6 -78°; O4-C5-C6-C7 115°; C6-C7-C8-O9 46°; C7-C8-C10-Cl11 -50° | 0.50
- 4: C1-C2-O4-C5 -180°; C2-O4-C5-C6 78°; O4-C5-C6-C7 -116°; C6-C7-C8-O9 -46°; C7-C8-C10-Cl11 53° | 0.50

**C=CCC[C@H](Cl)C(C)=O**

- 1: C1-C2-C3-C4 115°; C2-C3-C4-C5 -61°; C3-C4-C5-Cl6 -64°; C4-C5-C7-C8 -176° | 0.00
- 2: C1-C2-C3-C4 -120°; C2-C3-C4-C5 58°; C3-C4-C5-Cl6 -176°; C4-C5-C7-C8 -163° | 0.03
- 3: C1-C2-C3-C4 -119°; C2-C3-C4-C5 60°; C3-C4-C5-Cl6 55°; C4-C5-C7-C8 139° | 0.31
- 4: C1-C2-C3-C4 115°; C2-C3-C4-C5 -63°; C3-C4-C5-Cl6 -66°; C4-C5-C7-C8 62° | 0.46
- 5: C1-C2-C3-C4 -112°; C2-C3-C4-C5 67°; C3-C4-C5-Cl6 -178°; C4-C5-C7-C8 59° | 0.63